Enthalpies of isomers (calculated, isolated molecules, 298.15 K, from a machine-learned potential, ±1.4 kJ/mol)

C9H16O

isomer,ΔH relative to the lowest isomer listed (kJ/mol)
CC(C)(C)[C@H]1CCCC1=O,0.0
C=CCCCCCC(C)=O,80.1
C=C(/C=C/C(C)(C)C)CO,120.2
CO[C@H]1CC[C@H](C2CC2)C1,154.0
C=CC[C@H](O)CC1CCC1,165.4
C=C(C)[C@H]1CC[C@@H]1COC,196.2
C1CC(COCC2CC2)C1,236.9
COCC1=C[C@H]1C(C)(C)C,302.1

C11H23OP

isomer,ΔH relative to the lowest isomer listed (kJ/mol)
CP(C)[C@H]1CCC[C@@H](CCO)CC1,0.0
CP(C)[C@H]1CCC[C@H](CCO)CC1,0.5